Calculated conformers (isolated molecules, atoms numbered as in the SMILES, hydrogens last, machine-learned potential, ±0.1 kcal/mol)

CS(=O)(=O)COCC#N:

| conformer | shape | energy above the lowest (kcal/mol) |
| --- | --- | --- |
| 1 | C1-S2-C5-O6 -62°; S2-C5-O6-C7 -85°; C5-O6-C7-C8 -68° | 0.00 |
| 2 | C1-S2-C5-O6 61°; S2-C5-O6-C7 84°; C5-O6-C7-C8 178° | 1.21 |
| 3 | C1-S2-C5-O6 -54°; S2-C5-O6-C7 -70°; C5-O6-C7-C8 112° | 1.85 |
| 4 | C1-S2-C5-O6 -58°; S2-C5-O6-C7 -169°; C5-O6-C7-C8 -65° | 2.88 |
| 5 | C1-S2-C5-O6 102°; S2-C5-O6-C7 -65°; C5-O6-C7-C8 -54° | 3.19 |

NC(=O)CCCC(=O)O:

| conformer | shape | energy above the lowest (kcal/mol) |
| --- | --- | --- |
| 1 | H10-N1-C2-O3 -5°; N1-C2-C4-C5 161°; C2-C4-C5-C6 -65°; C4-C5-C6-C7 -67°; C5-C6-C7-O8 -4° | 0.00 |
| 2 | H10-N1-C2-O3 -8°; N1-C2-C4-C5 -76°; C2-C4-C5-C6 144°; C4-C5-C6-C7 -69°; C5-C6-C7-O8 -5°; hydrogen bond N1-H···O8 2.22 Å | 0.49 |
| 3 | H10-N1-C2-O3 171°; N1-C2-C4-C5 143°; C2-C4-C5-C6 172°; C4-C5-C6-C7 67°; C5-C6-C7-O8 7° | 0.89 |
| 4 | H10-N1-C2-O3 -171°; N1-C2-C4-C5 165°; C2-C4-C5-C6 -67°; C4-C5-C6-C7 -176°; C5-C6-C7-O8 1° | 1.02 |